## Acidities of O=COCC(=O)O, calculated (isolated molecules, 298.15 K, ±0.019 eV)

ion formed	atom	deprotonation enthalpy (eV)
O=COCC(=O)[O-]	O	14.451
O=CO[CH-]C(=O)O	C	15.532